**Bonds broken and formed (computed, isolated molecules, 298.15 K, bond dissociation enthalpies in kcal/mol, machine-learned potential, ±0.5 kcal/mol)**

NC(F)C(=O)NCCO + O → NO + O=C(CF)NCCO
Broken: N-C in NC(F)C(=O)NCCO 88.3, O-H in O 118.6
Formed: N-O in NO 63.6, C-H in O=C(CF)NCCO 95.6
ΔH = 206.9 - 159.2 = 47.7 kcal/mol